Bond lengths and angles (calculated, gas phase, atoms numbered as in the SMILES, hydrogens last):

CP(C)[C@@H]1C=C[C@@H](c2ccc(C#N)cc2)C=C1

bond: length (Å)
- C1-P2: 1.839
- P2-C3: 1.834
- P2-C4: 1.881
- C4-C5: 1.496
- C5=C6: 1.334
- C6-C7: 1.506
- C7-C8: 1.517
- C8:C9: 1.392
- C9:C10: 1.389
- C10:C11: 1.394
- C11-C12: 1.434
- C12#N13: 1.158
- C11:C14: 1.398
- C14:C15: 1.385
- C7-C16: 1.505
- C16=C17: 1.335
- C17-C4: 1.491
- C15:C8: 1.397
- C1-H18: 1.089
- C1-H19: 1.090
- C1-H20: 1.090
- C3-H21: 1.090
- C3-H22: 1.091
- C3-H23: 1.089
- C4-H24: 1.095
- C5-H25: 1.083
- C6-H26: 1.083
- C7-H27: 1.097
- C9-H28: 1.082
- C10-H29: 1.080
- C14-H30: 1.080
- C15-H31: 1.082
- C16-H32: 1.084
- C17-H33: 1.083

angle: value (degrees)
- C1-P2-C3: 99.6
- C1-P2-C4: 100.6
- C3-P2-C4: 100.4
- P2-C4-C5: 107.3
- P2-C4-C17: 114.3
- C5-C4-C17: 112.2
- C4-C5-C6: 123.5
- C5-C6-C7: 123.8
- C6-C7-C8: 110.2
- C6-C7-C16: 111.6
- C8-C7-C16: 110.4
- C7-C8-C9: 121.3
- C7-C8-C15: 119.6
- C9-C8-C15: 119.0

COCC(=O)Nc1cccc(C=O)c1

bond: length (Å)
- C1-O2: 1.412
- O2-C3: 1.406
- C3-C4: 1.518
- C4=O5: 1.216
- C4-N6: 1.358
- N6-C7: 1.401
- C7:C8: 1.401
- C8:C9: 1.390
- C9:C10: 1.389
- C10:C11: 1.392
- C11-C12: 1.478
- C12=O13: 1.210
- C11:C14: 1.391
- C14:C7: 1.391
- C1-H15: 1.093
- C1-H16: 1.093
- C1-H17: 1.085
- C3-H18: 1.094
- C3-H19: 1.094
- N6-H20: 1.008
- C8-H21: 1.077
- C9-H22: 1.080
- C10-H23: 1.082
- C12-H24: 1.104
- C14-H25: 1.083

angle: value (degrees)
- C1-O2-C3: 112.2
- O2-C3-C4: 111.1
- C3-C4-O5: 119.9
- C3-C4-N6: 113.9
- O5-C4-N6: 126.2
- C4-N6-C7: 128.5
- N6-C7-C8: 123.1
- N6-C7-C14: 117.2
- C8-C7-C14: 119.7
- C7-C8-C9: 119.5
- C8-C9-C10: 120.9
- C9-C10-C11: 119.3
- C10-C11-C12: 119.5
- C10-C11-C14: 120.4

COc1ccc([C@H]2C[C@H]2C2CC2)cc1

bond: length (Å)
- C1-O2: 1.413
- O2-C3: 1.361
- C3:C4: 1.397
- C4:C5: 1.382
- C5:C6: 1.401
- C6-C7: 1.489
- C7-C8: 1.505
- C8-C9: 1.504
- C9-C10: 1.488
- C10-C11: 1.502
- C11-C12: 1.507
- C6:C13: 1.388
- C13:C14: 1.397
- C14:C3: 1.390
- C9-C7: 1.512
- C12-C10: 1.502
- C1-H15: 1.091
- C1-H16: 1.092
- C1-H17: 1.085
- C4-H18: 1.081
- C5-H19: 1.082
- C7-H20: 1.083
- C8-H21: 1.079
- C8-H22: 1.081
- C9-H23: 1.083
- C10-H24: 1.082
- C11-H25: 1.079
- C11-H26: 1.081
- C12-H27: 1.079
- C12-H28: 1.080
- C13-H29: 1.082
- C14-H30: 1.079

angle: value (degrees)
- C1-O2-C3: 116.8
- O2-C3-C4: 115.7
- O2-C3-C14: 124.6
- C4-C3-C14: 119.7
- C3-C4-C5: 120.0
- C4-C5-C6: 121.3
- C5-C6-C7: 119.9
- C5-C6-C13: 117.9
- C7-C6-C13: 122.2
- C6-C7-C8: 121.1
- C6-C7-C9: 120.1
- C8-C7-C9: 59.8
- C7-C8-C9: 60.3
- C8-C9-C10: 119.9

CC[C@H](CO)[S@@](C)=O

bond: length (Å)
- C1-C2: 1.524
- C2-C3: 1.526
- C3-C4: 1.526
- C4-O5: 1.405
- C3-S6: 1.822
- S6-C7: 1.795
- S6=O8: 1.494
- C1-H9: 1.089
- C1-H10: 1.089
- C1-H11: 1.088
- C2-H12: 1.094
- C2-H13: 1.092
- C3-H14: 1.093
- C4-H15: 1.096
- C4-H16: 1.090
- O5-H17: 0.968
- C7-H18: 1.087
- C7-H19: 1.087
- C7-H20: 1.087

angle: value (degrees)
- C1-C2-C3: 112.2
- C2-C3-C4: 114.0
- C2-C3-S6: 110.8
- C4-C3-S6: 111.4
- C3-C4-O5: 112.8
- C3-S6-C7: 99.8
- C3-S6-O8: 106.6
- C7-S6-O8: 105.3